Isomers, calculated (gas phase, 298.15 K)

C12H15N (±0.2 kcal/mol)

isomer	ΔH relative to the lowest isomer listed (kcal/mol)
CC(C)/C=C/C=N/c1ccccc1	0.0
CC(C)/C=C\C=N\c1ccccc1	1.6
CC(C)/C=C/C=N\c1ccccc1	2.2
CC(C)/C=C\C=N/c1ccccc1	4.3

C8H13N (±0.19 kcal/mol)

isomer	ΔH relative to the lowest isomer listed (kcal/mol)
C=CC/C=C/[C@H]1C[C@H]1N	0.0
C=CC/C=C/[C@H]1C[C@@H]1N	0.4
C=CC/C=C\[C@H]1C[C@@H]1N	0.6
C=CC/C=C\[C@H]1C[C@H]1N	1.1

C13H9N5O2 (±0.9 kcal/mol)

isomer	ΔH relative to the lowest isomer listed (kcal/mol)
O=Cc1cc2cnc(/N=N/c3c[nH]cn3)cc2cc1O	0.0
O=Cc1nccnc1[C@H](O)c1cccc2nncnc12	12.9
CC(=O)c1cc2cccnc2cc1/N=C/c1nnon1	43.6
c1cc(COc2cc3nocc3c3cnnnc23)c[nH]1	64.4

C11H20N2O (±0.2 kcal/mol)

isomer	ΔH relative to the lowest isomer listed (kcal/mol)
C1CN[C@]23OCCC[C@H]2NCC[C@H]3C1	0.0
C1CN[C@]23OCCC[C@@H]2NCC[C@@H]3C1	1.0
C1CN[C@]23OCCC[C@H]2NCC[C@@H]3C1	9.1
C1CN[C@]23OCCC[C@@H]2NCC[C@H]3C1	14.4

C10H14O (±0.2 kcal/mol)

isomer	ΔH relative to the lowest isomer listed (kcal/mol)
CC#C[C@@H]1CC[C@@H](C=O)CC1	0.0
CC#C[C@@H]1CC[C@H](C=O)CC1	0.1

C11H21NO2Si (±0.7 kcal/mol)

isomer	ΔH relative to the lowest isomer listed (kcal/mol)
CC(C)(C)[C@H]1C(=O)NC(=O)[C@@H]1[Si](C)(C)C	0.0
C[Si](C)(C[N+](=O)[O-])[C@@H]1[C@H]2CCCCC[C@H]21	108.8

C6H8O2 (±0.18 kcal/mol)

isomer	ΔH relative to the lowest isomer listed (kcal/mol)
C=C/C=C(/C=O)OC	0.0
C=C/C=C(\C=O)OC	0.5

C14H25NO3 (±0.3 kcal/mol)

isomer	ΔH relative to the lowest isomer listed (kcal/mol)
C1COC[C@H](CO[C@H]2CCC[C@@H]3CNCO[C@@H]32)C1	0.0
C1COC[C@H](CO[C@H]2CCC[C@H]3CNCO[C@@H]32)C1	4.3
C1COC[C@H](CO[C@H]2CCC[C@@H]3CNCO[C@H]32)C1	5.2
C1COC[C@H](CO[C@H]2CCC[C@H]3CNCO[C@H]32)C1	7.1